Calculated positions (Å) and forces (eV/Å, ±0.009), distorted molecules. Atoms in the order of the SMILES, hydrogens last

**C=C(CCl)CO/C=C/C(F)(F)F**

Energy above the relaxed shape: 0.349 eV

atom x y z Fx Fy Fz
C1 0.445 -1.554 -2.695 0.373 -0.290 -0.374
C2 -0.024 -0.530 -2.021 -1.738 0.988 0.351
C3 -1.106 0.363 -2.664 1.378 -0.092 2.082
Cl4 -0.465 2.031 -2.793 -0.102 0.116 -0.070
C5 0.346 -0.277 -0.574 1.314 2.349 -2.025
O6 -0.814 -0.222 0.161 -1.150 0.020 1.783
C7 -0.674 0.104 1.475 1.079 0.148 0.713
C8 0.511 0.396 2.112 -2.379 -0.797 -1.661
C9 0.533 0.668 3.543 -0.863 0.800 0.913
F10 0.963 1.929 3.808 -0.038 -0.621 -0.020
F11 1.320 -0.169 4.210 0.286 -0.025 0.117
F12 -0.704 0.566 4.104 0.614 0.093 -0.245
H13 0.206 -1.770 -3.713 -0.273 0.089 -0.469
H14 1.148 -2.198 -2.246 0.695 -0.726 0.462
H15 -1.312 0.016 -3.632 -0.401 -0.334 -1.168
H16 -1.993 0.416 -2.030 0.121 -0.039 -0.231
H17 0.835 0.770 -0.545 -0.379 -1.495 0.101
H18 1.042 -1.025 -0.234 0.251 -0.324 0.319
H19 -1.627 0.085 2.018 0.522 0.044 -0.443
H20 1.430 0.372 1.586 0.692 0.097 -0.136

**N#C/C(=C\OC(F)(F)F)C1CC1**

Energy above the relaxed shape: 7.893 eV

atom x y z Fx Fy Fz
N1 2.203 0.978 2.167 14.967 8.382 18.610
C2 1.583 0.644 1.430 -14.950 -8.908 -20.435
C3 0.922 0.086 0.216 -5.884 1.861 0.447
C4 -0.033 1.010 -0.542 6.712 -10.504 6.047
O5 0.137 2.222 -0.501 5.489 3.870 3.293
C6 -0.580 2.822 -1.324 -3.882 5.711 1.387
F7 -0.316 4.141 -1.260 -0.457 -0.546 0.192
F8 -1.812 2.543 -0.888 -2.250 1.140 -0.443
F9 -0.507 2.471 -2.496 0.646 -1.595 -5.411
C10 0.539 -1.442 0.331 4.264 3.188 0.984
C11 -0.539 -2.267 0.101 -8.994 3.089 -18.975
C12 -0.372 -2.365 1.312 5.297 0.075 16.021
H13 -0.561 0.501 -1.215 -2.488 -1.305 -2.813
H14 1.460 -1.896 0.125 1.147 -1.128 0.090
H15 -1.503 -1.530 -0.309 1.950 -1.927 1.488
H16 -0.521 -2.878 -0.804 0.199 -1.094 1.006
H17 -0.777 -1.678 2.083 -0.464 -0.927 -0.718
H18 0.334 -3.108 1.804 -1.301 0.619 -0.770

**C#CCc1cccc(Oc2ccccc2)c1**

Energy above the relaxed shape: 1.715 eV

atom x y z Fx Fy Fz
C1 2.669 -0.542 2.273 1.994 8.151 7.878
C2 2.386 -1.316 1.490 -2.079 -7.716 -7.166
C3 2.117 -2.445 0.469 1.753 3.860 -0.615
C4 1.095 -2.023 -0.580 -0.147 0.411 2.061
C5 1.048 -2.682 -1.760 0.545 -0.097 -2.101
C6 0.120 -2.241 -2.765 -0.008 -1.723 0.247
C7 -0.874 -1.332 -2.492 1.902 0.507 3.032
C8 -0.801 -0.679 -1.166 0.088 -1.939 -3.098
O9 -1.760 0.227 -0.976 -1.130 0.313 -0.548
C10 -1.544 1.236 -0.115 1.588 1.462 0.057
C11 -2.487 1.500 0.813 -1.766 1.536 3.081
C12 -2.329 2.562 1.784 1.968 -0.158 -2.333
C13 -1.176 3.382 1.655 -0.414 -1.450 -0.757
C14 -0.177 3.141 0.654 -1.417 -0.640 0.682
C15 -0.391 2.078 -0.220 1.654 -0.532 -2.259
C16 0.135 -1.030 -0.236 0.341 -0.942 -2.014
H17 2.789 0.294 3.061 -0.126 -2.135 -1.975
H18 1.804 -3.277 0.974 -0.816 -2.134 1.332
H19 3.089 -2.677 -0.034 -0.790 0.142 0.442
H20 1.846 -3.445 -1.996 -1.155 0.896 0.179
H21 0.105 -2.817 -3.699 0.030 0.508 0.241
H22 -1.617 -1.065 -3.183 -0.792 0.400 -0.689
H23 -3.451 0.996 0.949 0.688 -0.450 -0.643
H24 -3.096 2.709 2.524 0.053 0.194 0.075
H25 -1.041 4.203 2.293 0.157 0.886 0.890
H26 0.731 3.747 0.623 -0.469 -0.172 -0.167
H27 0.388 1.899 -1.136 -2.013 0.240 2.480
H28 0.143 -0.480 0.642 0.360 0.581 1.688